Vibrations (computed, gas phase, harmonic):

COC(=O)[C@H]1CCC(=O)[C@H](C(F)(F)F)C1, C9H11F3O3

Harmonic vibrations (cm^-1): 28, 48, 70, 96, 112, 158, 166, 177, 191, 230, 273, 331, 333, 343, 367, 426, 470, 518, 552, 560, 589, 642, 691, 713, 770, 809, 848, 863, 900, 945, 968, 993, 1031, 1061, 1089, 1115, 1148, 1164, 1178, 1186, 1202, 1216, 1229, 1246, 1270, 1304, 1310, 1346, 1348, 1365, 1379, 1412, 1434, 1480, 1481, 1494, 1497, 1507, 1509, 1786, 1787, 3030, 3051, 3055, 3066, 3068, 3075, 3117, 3124, 3126, 3151, 3184
Zero-point energy: 5.443 eV
Entropy at 298.15 K (vibrations below 60 cm^-1 counted as 60): 497.3 J/(mol K)
Rotational constants (GHz): 1.117, 0.373, 0.326

COC(=O)[C@H]1CCC(=O)[C@@H](C(F)(F)F)C1, C9H11F3O3

Harmonic vibrations (cm^-1): 26, 50, 75, 96, 97, 140, 155, 174, 212, 222, 265, 280, 309, 334, 367, 409, 447, 512, 520, 564, 590, 674, 698, 723, 776, 785, 849, 870, 916, 933, 989, 1005, 1044, 1074, 1088, 1118, 1144, 1152, 1186, 1188, 1205, 1219, 1233, 1253, 1282, 1310, 1314, 1328, 1344, 1359, 1378, 1413, 1430, 1478, 1480, 1497, 1499, 1509, 1513, 1790, 1797, 3030, 3034, 3046, 3047, 3068, 3069, 3109, 3124, 3126, 3151, 3183
Zero-point energy: 5.435 eV
Entropy at 298.15 K (vibrations below 60 cm^-1 counted as 60): 502.7 J/(mol K)
Rotational constants (GHz): 1.164, 0.324, 0.277

COC(=O)[C@H]1CCC(=O)[C@H](C(N)=O)C1, C9H13NO4

Harmonic vibrations (cm^-1): 27, 40, 51, 77, 112, 147, 158, 163, 221, 258, 274, 296, 310, 369, 385, 431, 459, 503, 514, 569, 647, 667, 700, 739, 770, 792, 806, 870, 912, 938, 987, 999, 1051, 1064, 1100, 1106, 1154, 1160, 1186, 1196, 1215, 1230, 1255, 1280, 1296, 1305, 1332, 1357, 1365, 1372, 1386, 1424, 1467, 1479, 1484, 1497, 1509, 1510, 1631, 1757, 1771, 1793, 3018, 3035, 3059, 3066, 3070, 3074, 3104, 3119, 3122, 3148, 3180, 3592, 3733
Zero-point energy: 6.028 eV
Entropy at 298.15 K (vibrations below 60 cm^-1 counted as 60): 497.4 J/(mol K)
Rotational constants (GHz): 1.326, 0.402, 0.357

COC(=O)[C@H]1CCC(=O)[C@H](C)C1, C9H14O3

Harmonic vibrations (cm^-1): 31, 66, 77, 141, 162, 173, 210, 222, 279, 301, 335, 344, 371, 434, 484, 542, 591, 623, 694, 736, 806, 842, 857, 891, 915, 960, 981, 1018, 1046, 1076, 1113, 1129, 1158, 1162, 1174, 1186, 1216, 1227, 1244, 1269, 1310, 1335, 1340, 1350, 1386, 1399, 1407, 1419, 1479, 1482, 1489, 1496, 1497, 1501, 1505, 1509, 1771, 1787, 2998, 3036, 3042, 3046, 3052, 3056, 3066, 3106, 3110, 3122, 3126, 3136, 3148, 3180
Zero-point energy: 6.061 eV
Entropy at 298.15 K (vibrations below 60 cm^-1 counted as 60): 453.7 J/(mol K)
Rotational constants (GHz): 1.563, 0.661, 0.550